Calculated positions (Å), relaxed molecules. Atoms in the order of the SMILES, hydrogens last

**CC(=O)CSCc1ccc(N)cc1**

Bonds of each atom but hydrogen, with their lengths:
C1: C2 1.505, H14 1.088, H15 1.085, H16 1.091
C2: C1 1.505, O3 1.213, C4 1.510
O3: C2 1.213
C4: C2 1.510, S5 1.810, H17 1.088, H18 1.090
S5: C4 1.810, C6 1.820
C6: S5 1.820, C7 1.497, H19 1.090, H20 1.089
C7: C6 1.497, C8 1.395, C13 1.393
C8: C7 1.395, C9 1.385, H21 1.083
C9: C8 1.385, C10 1.398, H22 1.083
C10: C9 1.398, N11 1.397, C12 1.394
N11: C10 1.397, H23 1.005, H24 1.006
C12: C10 1.394, C13 1.390, H25 1.083
C13: C7 1.393, C12 1.390, H26 1.083

Double bond: C2=O3
Aromatic bonds: C7:C8, C7:C13, C8:C9, C9:C10, C10:C12, C12:C13

atom	x (Å)	y (Å)	z (Å)
C1	-4.053	1.641	0.344
C2	-2.849	0.744	0.234
O3	-2.838	-0.248	-0.464
C4	-1.620	1.156	1.009
S5	-0.690	2.351	0.017
C6	-0.053	1.238	-1.275
C7	0.872	0.183	-0.752
C8	2.162	0.503	-0.327
C9	3.016	-0.470	0.165
C10	2.600	-1.802	0.249
N11	3.440	-2.773	0.800
C12	1.309	-2.126	-0.165
C13	0.458	-1.144	-0.659
H14	-3.761	2.681	0.213
H15	-4.796	1.359	-0.394
H16	-4.476	1.539	1.345
H17	-0.993	0.293	1.224
H18	-1.879	1.674	1.932
H19	0.458	1.911	-1.964
H20	-0.897	0.792	-1.800
H21	2.498	1.531	-0.375
H22	4.013	-0.201	0.491
H23	3.240	-3.710	0.495
H24	4.420	-2.564	0.715
H25	0.967	-3.151	-0.095
H26	-0.547	-1.407	-0.964

**O=C[C@H](O)/C=C/C(=O)CO**

Bonds of each atom but hydrogen, with their lengths:
O1: C2 1.205
C2: O1 1.205, C3 1.517, H11 1.101
C3: C2 1.517, O4 1.394, C5 1.498, H12 1.101
O4: C3 1.394, H13 0.968
C5: C3 1.498, C6 1.333, H14 1.085
C6: C5 1.333, C7 1.479, H15 1.081
C7: C6 1.479, O8 1.216, C9 1.508
O8: C7 1.216
C9: C7 1.508, O10 1.395, H16 1.097, H17 1.096
O10: C9 1.395, H18 0.967

Double bonds: O1=C2, C5=C6, C7=O8

C3 [C@H]: H12, O4, C5 anticlockwise seen from C2
C5=C6 E: C3 and C7 on opposite sides

atom	x (Å)	y (Å)	z (Å)
O1	-3.073	1.927	1.329
C2	-1.875	2.056	1.354
C3	-1.044	1.900	0.094
O4	-1.858	1.558	-0.985
C5	0.047	0.903	0.336
C6	0.186	-0.225	-0.361
C7	1.293	-1.160	-0.065
O8	2.114	-0.969	0.812
C9	1.380	-2.405	-0.911
O10	2.460	-3.206	-0.539
H11	-1.335	2.299	2.282
H12	-0.570	2.879	-0.075
H13	-2.766	1.568	-0.651
H14	0.762	1.127	1.121
H15	-0.503	-0.468	-1.158
H16	1.461	-2.096	-1.960
H17	0.434	-2.949	-0.812
H18	2.888	-2.738	0.191

**OC[C@H]1CC[C@H](c2ccco2)C1**

Bonds of each atom but hydrogen, with their lengths:
O1: C2 1.422, H13 0.958
C2: O1 1.422, C3 1.521, H14 1.091, H15 1.093
C3: C2 1.521, C4 1.548, C12 1.544, H16 1.092
C4: C3 1.548, C5 1.530, H17 1.092, H18 1.089
C5: C4 1.530, C6 1.536, H19 1.093, H20 1.089
C6: C5 1.536, C7 1.489, C12 1.530, H21 1.092
C7: C6 1.489, C8 1.359, O11 1.366
C8: C7 1.359, C9 1.434, H22 1.075
C9: C8 1.434, C10 1.353, H23 1.076
C10: C9 1.353, O11 1.361, H24 1.075
O11: C7 1.366, C10 1.361
C12: C3 1.544, C6 1.530, H25 1.090, H26 1.090

Aromatic bonds: C7:C8, C7:O11, C8:C9, C9:C10, C10:O11

C6 [C@H]: H21, C7, C12 anticlockwise seen from C5

atom	x (Å)	y (Å)	z (Å)
O1	-1.188	2.450	-2.243
C2	-2.009	1.711	-1.348
C3	-1.231	0.689	-0.534
C4	-0.482	-0.342	-1.412
C5	1.004	-0.016	-1.247
C6	1.097	0.459	0.211
C7	1.047	-0.692	1.154
C8	0.161	-1.106	2.098
C9	0.686	-2.322	2.647
C10	1.848	-2.554	1.994
O11	2.086	-1.575	1.079
C12	-0.140	1.351	0.336
H13	-0.871	1.849	-2.919
H14	-2.457	2.453	-0.686
H15	-2.817	1.217	-1.893
H16	-1.955	0.170	0.098
H17	-0.806	-0.317	-2.455
H18	-0.678	-1.349	-1.047
H19	1.290	0.812	-1.900
H20	1.657	-0.861	-1.458
H21	2.020	1.015	0.388
H22	-0.752	-0.609	2.373
H23	0.256	-2.934	3.420
H24	2.592	-3.327	2.059
H25	0.097	2.330	-0.080
H26	-0.456	1.494	1.369

**O=C/C=C/C=C\CF**

Bonds of each atom but hydrogen, with their lengths:
O1: C2 1.211
C2: O1 1.211, C3 1.465, H9 1.105
C3: C2 1.465, C4 1.345, H10 1.083
C4: C3 1.345, C5 1.449, H11 1.083
C5: C4 1.449, C6 1.343, H12 1.083
C6: C5 1.343, C7 1.489, H13 1.082
C7: C6 1.489, F8 1.389, H14 1.091, H15 1.086
F8: C7 1.389

Double bonds: O1=C2, C3=C4, C5=C6

C3=C4 E: C2 and C5 on opposite sides
C5=C6 Z: C4 and C7 on the same side

atom	x (Å)	y (Å)	z (Å)
O1	-1.199	2.484	-3.150
C2	-1.119	1.568	-2.362
C3	-0.120	1.494	-1.293
C4	-0.098	0.445	-0.451
C5	0.851	0.319	0.637
C6	0.934	-0.709	1.497
C7	0.087	-1.934	1.494
F8	-0.438	-2.123	2.766
H9	-1.819	0.715	-2.411
H10	0.586	2.311	-1.215
H11	-0.836	-0.335	-0.594
H12	1.550	1.138	0.750
H13	1.687	-0.679	2.274
H14	0.683	-2.817	1.259
H15	-0.746	-1.874	0.800

**O=C(O)CCC[C@H](Br)C1CC1**

Bonds of each atom but hydrogen, with their lengths:
O1: C2 1.203
C2: O1 1.203, O3 1.350, C4 1.502
O3: C2 1.350, H12 0.965
C4: C2 1.502, C5 1.518, H13 1.092, H14 1.092
C5: C4 1.518, C6 1.525, H15 1.092, H16 1.088
C6: C5 1.525, C7 1.519, H17 1.093, H18 1.090
C7: C6 1.519, Br8 1.971, C9 1.492, H19 1.090
Br8: C7 1.971
C9: C7 1.492, C10 1.509, C11 1.497, H20 1.083
C10: C9 1.509, C11 1.500, H21 1.079, H22 1.080
C11: C9 1.497, C10 1.500, H23 1.078, H24 1.080

Double bond: O1=C2

C7 [C@H]: H19, Br8, C9 anticlockwise seen from C6

atom	x (Å)	y (Å)	z (Å)
O1	1.456	-1.531	2.809
C2	2.261	-0.746	2.381
O3	3.416	-0.470	3.024
C4	2.137	0.038	1.106
C5	0.826	-0.220	0.386
C6	0.757	0.553	-0.927
C7	-0.520	0.262	-1.697
Br8	-0.404	1.169	-3.443
C9	-1.771	0.691	-1.006
C10	-2.497	-0.309	-0.140
C11	-3.086	0.128	-1.449
H12	3.418	-1.013	3.822
H13	2.994	-0.217	0.479
H14	2.254	1.095	1.353
H15	0.724	-1.290	0.196
H16	-0.003	0.055	1.035
H17	0.813	1.628	-0.735
H18	1.613	0.298	-1.552
H19	-0.578	-0.794	-1.961
H20	-1.770	1.720	-0.668
H21	-2.945	0.050	0.774
H22	-2.086	-1.306	-0.081
H23	-3.944	0.781	-1.431
H24	-3.064	-0.574	-2.270

**CC(=O)NCC(=O)CCC#N**

Bonds of each atom but hydrogen, with their lengths:
C1: C2 1.507, H12 1.088, H13 1.087, H14 1.088
C2: C1 1.507, O3 1.219, N4 1.357
O3: C2 1.219
N4: C2 1.357, C5 1.431, H15 1.007
C5: N4 1.431, C6 1.508, H16 1.093, H17 1.094
C6: C5 1.508, O7 1.212, C8 1.508
O7: C6 1.212
C8: C6 1.508, C9 1.524, H18 1.091, H19 1.092
C9: C8 1.524, C10 1.461, H20 1.089, H21 1.088
C10: C9 1.461, N11 1.156
N11: C10 1.156

Double bonds: C2=O3, C6=O7
Triple bond: C10#N11

atom	x (Å)	y (Å)	z (Å)
C1	3.763	0.332	-1.562
C2	2.315	-0.039	-1.753
O3	1.876	-0.451	-2.813
N4	1.515	0.112	-0.667
C5	0.121	-0.203	-0.743
C6	-0.544	0.063	0.584
O7	0.077	0.493	1.532
C8	-2.020	-0.238	0.663
C9	-2.581	0.081	2.044
C10	-4.009	-0.220	2.117
N11	-5.138	-0.466	2.149
H12	3.986	0.674	-0.554
H13	4.376	-0.536	-1.793
H14	4.016	1.116	-2.273
H15	1.862	0.461	0.211
H16	-0.037	-1.248	-1.021
H17	-0.379	0.387	-1.517
H18	-2.175	-1.289	0.413
H19	-2.537	0.335	-0.109
H20	-2.058	-0.494	2.807
H21	-2.427	1.131	2.283

**CC(C)(C)[C@H]1CCC=C1C(N)=O**

Bonds of each atom but hydrogen, with their lengths:
C1: C2 1.528, H13 1.090, H14 1.090, H15 1.091
C2: C1 1.528, C3 1.528, C4 1.529, C5 1.551
C3: C2 1.528, H16 1.092, H17 1.090, H18 1.091
C4: C2 1.529, H19 1.090, H20 1.091, H21 1.091
C5: C2 1.551, C6 1.547, C9 1.512, H22 1.093
C6: C5 1.547, C7 1.541, H23 1.090, H24 1.088
C7: C6 1.541, C8 1.503, H25 1.089, H26 1.093
C8: C7 1.503, C9 1.338, H27 1.082
C9: C5 1.512, C8 1.338, C10 1.486
C10: C9 1.486, N11 1.365, O12 1.218
N11: C10 1.365, H28 1.002, H29 1.003
O12: C10 1.218

Double bonds: C8=C9, C10=O12

atom	x (Å)	y (Å)	z (Å)
C1	-1.951	-1.271	1.197
C2	-0.614	-0.941	0.535
C3	0.493	-0.967	1.588
C4	-0.322	-2.018	-0.510
C5	-0.730	0.450	-0.141
C6	-0.816	1.634	0.851
C7	0.592	2.258	0.901
C8	1.197	1.805	-0.398
C9	0.473	0.836	-0.971
C10	0.706	0.288	-2.333
N11	2.009	0.222	-2.735
O12	-0.215	-0.034	-3.062
H13	-1.908	-2.250	1.675
H14	-2.219	-0.540	1.960
H15	-2.751	-1.293	0.455
H16	1.458	-0.699	1.152
H17	0.287	-0.284	2.412
H18	0.583	-1.971	2.006
H19	-1.041	-1.982	-1.328
H20	0.675	-1.903	-0.937
H21	-0.368	-3.004	-0.046
H22	-1.612	0.413	-0.785
H23	-1.513	2.373	0.455
H24	-1.178	1.341	1.834
H25	0.562	3.344	0.982
H26	1.180	1.893	1.747
H27	2.087	2.246	-0.826
H28	2.747	0.262	-2.058
H29	2.191	-0.209	-3.622

**CC(=O)O[C@H](Cc1ccccc1)C(F)(F)F**

Bonds of each atom but hydrogen, with their lengths:
C1: C2 1.497, H17 1.089, H18 1.084, H19 1.087
C2: C1 1.497, O3 1.198, O4 1.361
O3: C2 1.198
O4: C2 1.361, C5 1.422
C5: O4 1.422, C6 1.523, C13 1.516, H20 1.090
C6: C5 1.523, C7 1.504, H21 1.090, H22 1.091
C7: C6 1.504, C8 1.395, C12 1.394
C8: C7 1.395, C9 1.391, H23 1.083
C9: C8 1.391, C10 1.390, H24 1.081
C10: C9 1.390, C11 1.391, H25 1.081
C11: C10 1.391, C12 1.389, H26 1.081
C12: C7 1.394, C11 1.389, H27 1.082
C13: C5 1.516, F14 1.332, F15 1.334, F16 1.338
F14: C13 1.332
F15: C13 1.334
F16: C13 1.338

Double bond: C2=O3
Aromatic bonds: C7:C8, C7:C12, C8:C9, C9:C10, C10:C11, C11:C12

C5 [C@H]: H20, C6, C13 anticlockwise seen from O4

atom	x (Å)	y (Å)	z (Å)
C1	1.952	2.358	-0.498
C2	0.513	1.967	-0.362
O3	-0.256	2.380	0.459
O4	0.191	1.038	-1.303
C5	-1.114	0.479	-1.222
C6	-1.004	-1.011	-0.929
C7	-0.319	-1.247	0.389
C8	1.061	-1.442	0.442
C9	1.707	-1.610	1.662
C10	0.978	-1.582	2.845
C11	-0.399	-1.388	2.802
C12	-1.041	-1.222	1.581
C13	-1.791	0.755	-2.550
F14	-1.829	2.060	-2.814
F15	-1.173	0.155	-3.569
F16	-3.052	0.308	-2.522
H17	2.563	1.546	-0.106
H18	2.136	3.259	0.075
H19	2.210	2.501	-1.544
H20	-1.683	0.996	-0.450
H21	-2.007	-1.437	-0.921
H22	-0.444	-1.483	-1.737
H23	1.629	-1.465	-0.480
H24	2.776	-1.766	1.688
H25	1.478	-1.712	3.794
H26	-0.971	-1.366	3.719
H27	-2.112	-1.070	1.552